Calculated positions (Å), relaxed molecules. Atoms in the order of the SMILES, hydrogens last

atom x y z
C1 1.480 1.105 1.936
C2 0.922 -0.263 1.550
C3 1.264 -0.632 0.139
C4 0.399 -0.874 -0.856
S5 1.043 -1.565 -2.357
C6 -1.078 -0.735 -0.786
C7 -1.717 0.485 -0.186
C8 -1.759 0.277 -1.673
H9 1.269 1.334 2.980
H10 1.045 1.891 1.319
H11 2.561 1.136 1.796
H12 1.351 -1.019 2.212
H13 -0.155 -0.291 1.700
H14 2.322 -0.739 -0.080
H15 0.177 -0.971 -3.186
H16 -1.614 -1.668 -0.667
H17 -2.628 0.352 0.378
H18 -1.061 1.259 0.180
H19 -2.697 0.001 -2.129
H20 -1.124 0.916 -2.272

Bonds of each atom but hydrogen, with their lengths:
C1: C2 1.527, H9 1.089, H10 1.090, H11 1.090
C2: C1 1.527, C3 1.498, H12 1.093, H13 1.088
C3: C2 1.498, C4 1.340, H14 1.086
C4: C3 1.340, S5 1.773, C6 1.485
S5: C4 1.773, H15 1.338
C6: C4 1.485, C7 1.502, C8 1.508, H16 1.083
C7: C6 1.502, C8 1.502, H17 1.080, H18 1.079
C8: C6 1.508, C7 1.502, H19 1.079, H20 1.082

Double bond: C3=C4

SMILES: CC/C=C(/S)C1CC1


atom x y z
C1 -2.872 -0.036 3.473
O2 -2.925 0.527 2.176
C3 -1.765 0.563 1.473
C4 -1.848 1.106 0.191
C5 -0.718 1.182 -0.603
C6 0.521 0.723 -0.144
C7 1.732 0.777 -1.032
C8 2.067 -0.600 -1.645
O9 2.492 -1.484 -0.650
C10 3.136 -0.431 -2.656
N11 3.973 -0.268 -3.437
C12 0.838 -1.197 -2.335
O13 0.380 -2.261 -2.016
O14 0.356 -0.413 -3.297
C15 0.591 0.192 1.139
C16 -0.539 0.106 1.951
H17 -2.542 -1.076 3.439
H18 -2.209 0.535 4.125
H19 -3.885 0.008 3.859
H20 -2.806 1.465 -0.159
H21 -0.793 1.611 -1.594
H22 2.619 1.079 -0.476
H23 1.584 1.489 -1.843
H24 1.927 -2.266 -0.718
H25 -0.410 -0.862 -3.680
H26 1.539 -0.165 1.515
H27 -0.445 -0.310 2.942

Bonds of each atom but hydrogen, with their lengths:
C1: O2 1.415, H17 1.092, H18 1.091, H19 1.085
O2: C1 1.415, C3 1.357
C3: O2 1.357, C4 1.395, C16 1.393
C4: C3 1.395, C5 1.383, H20 1.081
C5: C4 1.383, C6 1.399, H21 1.082
C6: C5 1.399, C7 1.503, C15 1.390
C7: C6 1.503, C8 1.544, H22 1.090, H23 1.089
C8: C7 1.544, O9 1.397, C10 1.481, C12 1.531
O9: C8 1.397, H24 0.967
C10: C8 1.481, N11 1.156
N11: C10 1.156
C12: C8 1.531, O13 1.202, O14 1.331
O13: C12 1.202
O14: C12 1.331, H25 0.967
C15: C6 1.390, C16 1.394, H26 1.081
C16: C3 1.393, C15 1.394, H27 1.079

Double bond: C12=O13
Triple bond: C10#N11
Aromatic bonds: C3:C4, C3:C16, C4:C5, C5:C6, C6:C15, C15:C16

SMILES: COc1ccc(C[C@](O)(C#N)C(=O)O)cc1


atom x y z
C1 -0.354 2.819 1.565
C2 0.171 2.345 0.437
C3 1.504 1.673 0.353
C4 1.404 0.228 -0.141
C5 0.765 -0.643 0.898
C6 -0.515 -1.014 1.001
C7 -1.561 -0.686 0.013
O8 -1.413 -0.086 -1.026
O9 -2.750 -1.165 0.416
C10 -3.832 -0.893 -0.479
O11 2.749 -0.203 -0.346
C12 2.913 -1.341 -1.068
C13 1.974 -2.096 -1.639
H14 -1.321 3.302 1.575
H15 0.172 2.738 2.507
H16 -0.387 2.429 -0.488
H17 2.002 1.687 1.324
H18 2.148 2.196 -0.357
H19 0.857 0.199 -1.081
H20 1.450 -0.956 1.679
H21 -0.839 -1.606 1.844
H22 -3.985 0.179 -0.568
H23 -4.699 -1.371 -0.038
H24 -3.621 -1.305 -1.462
H25 3.963 -1.582 -1.144
H26 0.917 -1.885 -1.581
H27 2.291 -2.966 -2.191

Bonds of each atom but hydrogen, with their lengths:
C1: C2 1.331, H14 1.081, H15 1.082
C2: C1 1.331, C3 1.495, H16 1.084
C3: C2 1.495, C4 1.530, H17 1.091, H18 1.092
C4: C3 1.530, C5 1.499, O11 1.427, H19 1.088
C5: C4 1.499, C6 1.337, H20 1.085
C6: C5 1.337, C7 1.476, H21 1.080
C7: C6 1.476, O8 1.209, O9 1.344
O8: C7 1.209
O9: C7 1.344, C10 1.430
C10: O9 1.430, H22 1.087, H23 1.084, H24 1.087
O11: C4 1.427, C12 1.358
C12: O11 1.358, C13 1.333, H25 1.080
C13: C12 1.333, H26 1.079, H27 1.078

Double bonds: C1=C2, C5=C6, C7=O8, C12=C13

SMILES: C=CC[C@H](/C=C\C(=O)OC)OC=C


atom x y z
C1 -0.776 -2.657 -0.056
S2 0.985 -2.279 0.076
C3 0.996 -1.306 1.617
C4 0.207 -0.054 1.445
C5 0.746 1.124 1.131
C6 -0.101 2.268 0.678
O7 -0.032 2.394 -0.762
P8 -0.531 1.173 -1.643
O9 -1.681 0.470 -1.091
O10 -0.787 1.863 -3.031
O11 0.739 0.292 -1.948
H12 -1.359 -1.758 -0.248
H13 -0.878 -3.335 -0.901
H14 -1.114 -3.164 0.846
H15 0.615 -1.937 2.419
H16 2.047 -1.093 1.808
H17 -0.872 -0.147 1.456
H18 1.822 1.239 1.060
H19 0.246 3.226 1.055
H20 -1.140 2.115 0.964
H21 0.018 2.041 -3.524
H22 0.846 -0.474 -1.350

Bonds of each atom but hydrogen, with their lengths:
C1: S2 1.806, H12 1.089, H13 1.088, H14 1.089
S2: C1 1.806, C3 1.823
C3: S2 1.823, C4 1.490, H15 1.089, H16 1.089
C4: C3 1.490, C5 1.333, H17 1.083
C5: C4 1.333, C6 1.494, H18 1.084
C6: C5 1.494, O7 1.447, H19 1.086, H20 1.088
O7: C6 1.447, P8 1.586
P8: O7 1.586, O9 1.457, O10 1.571, O11 1.575
O9: P8 1.457
O10: P8 1.571, H21 0.961
O11: P8 1.575, H22 0.978

Double bonds: C4=C5, P8=O9

SMILES: CSC/C=C/COP(=O)(O)O